## Bond lengths and angles (computed, gas phase, atoms numbered as in the SMILES, hydrogens last)

### CC(C)NNc1ncc2cnncc2n1

bond: length (Å)
C1-C2: 1.516
C2-C3: 1.516
C2-N4: 1.474
N4-N5: 1.398
N5-C6: 1.350
C6:N7: 1.376
N7:C8: 1.303
C8:C9: 1.418
C9:C10: 1.410
C10:N11: 1.312
N11:N12: 1.365
N12:C13: 1.310
C13:C14: 1.420
C14:N15: 1.352
N15:C6: 1.323
C14:C9: 1.394
C1-H16: 1.090
C1-H17: 1.089
C1-H18: 1.089
C2-H19: 1.096
C3-H20: 1.088
C3-H21: 1.091
C3-H22: 1.090
N4-H23: 1.016
N5-H24: 1.004
C8-H25: 1.085
C10-H26: 1.084
C13-H27: 1.082

angle: value (degrees)
C1-C2-C3: 111.9
C1-C2-N4: 109.4
C3-C2-N4: 107.2
C2-N4-N5: 111.6
N4-N5-C6: 122.2
N5-C6-N7: 113.6
N5-C6-N15: 118.9
N7-C6-N15: 127.5
C6-N7-C8: 116.2
N7-C8-C9: 122.2
C8-C9-C10: 126.2
C8-C9-C14: 116.3
C10-C9-C14: 117.5
C9-C10-N11: 124.0

### CC(C)NS(=O)(=O)CSc1cc(Br)cc(Br)c1CCO

bond: length (Å)
C1-C2: 1.519
C2-C3: 1.519
C2-N4: 1.469
N4-S5: 1.599
S5=O6: 1.427
S5=O7: 1.434
S5-C8: 1.792
C8-S9: 1.795
S9-C10: 1.778
C10:C11: 1.394
C11:C12: 1.382
C12-Br13: 1.884
C12:C14: 1.386
C14:C15: 1.387
C15-Br16: 1.895
C15:C17: 1.402
C17-C18: 1.506
C18-C19: 1.528
C19-O20: 1.416
C17:C10: 1.406
C1-H21: 1.090
C1-H22: 1.088
C1-H23: 1.091
C2-H24: 1.093
C3-H25: 1.090
C3-H26: 1.090
C3-H27: 1.087
N4-H28: 1.017
C8-H29: 1.088
C8-H30: 1.090
C11-H31: 1.080
C14-H32: 1.079
C18-H33: 1.091
C18-H34: 1.088
C19-H35: 1.089
C19-H36: 1.091
O20-H37: 0.967

angle: value (degrees)
C1-C2-C3: 112.3
C1-C2-N4: 108.7
C3-C2-N4: 110.2
C2-N4-S5: 121.8
N4-S5-O6: 109.0
N4-S5-O7: 107.2
N4-S5-C8: 107.1
O6-S5-O7: 121.2
O6-S5-C8: 104.9
O7-S5-C8: 106.7
S5-C8-S9: 114.7
C8-S9-C10: 102.7
S9-C10-C11: 118.5
S9-C10-C17: 119.9

### CC(C)NS(=O)(=O)c1nc(Br)cnc1S(C)(=O)=O

bond: length (Å)
C1-C2: 1.522
C2-C3: 1.519
C2-N4: 1.472
N4-S5: 1.600
S5=O6: 1.427
S5=O7: 1.419
S5-C8: 1.812
C8:N9: 1.333
N9:C10: 1.314
C10-Br11: 1.877
C10:C12: 1.396
C12:N13: 1.324
N13:C14: 1.331
C14-S15: 1.811
S15-C16: 1.757
S15=O17: 1.425
S15=O18: 1.437
C14:C8: 1.402
C1-H19: 1.089
C1-H20: 1.089
C1-H21: 1.091
C2-H22: 1.088
C3-H23: 1.087
C3-H24: 1.089
C3-H25: 1.091
N4-H26: 1.015
C12-H27: 1.080
C16-H28: 1.085
C16-H29: 1.087
C16-H30: 1.088

angle: value (degrees)
C1-C2-C3: 111.7
C1-C2-N4: 112.3
C3-C2-N4: 107.4
C2-N4-S5: 122.6
N4-S5-O6: 108.1
N4-S5-O7: 108.4
N4-S5-C8: 108.2
O6-S5-O7: 121.9
O6-S5-C8: 103.6
O7-S5-C8: 106.0
S5-C8-N9: 113.9
S5-C8-C14: 125.7
N9-C8-C14: 120.2
C8-N9-C10: 117.8

### CC(C)Nc1c(CC(N)=O)c(Cl)cn1C

bond: length (Å)
C1-C2: 1.518
C2-C3: 1.524
C2-N4: 1.471
N4-C5: 1.396
C5:C6: 1.383
C6-C7: 1.495
C7-C8: 1.515
C8-N9: 1.356
C8=O10: 1.221
C6:C11: 1.417
C11-Cl12: 1.721
C11:C13: 1.371
C13:N14: 1.372
N14-C15: 1.445
N14:C5: 1.372
C1-H16: 1.089
C1-H17: 1.088
C1-H18: 1.092
C2-H19: 1.093
C3-H20: 1.090
C3-H21: 1.092
C3-H22: 1.090
N4-H23: 1.016
C7-H24: 1.090
C7-H25: 1.089
N9-H26: 1.004
N9-H27: 1.003
C13-H28: 1.075
C15-H29: 1.087
C15-H30: 1.087
C15-H31: 1.090

angle: value (degrees)
C1-C2-C3: 111.4
C1-C2-N4: 108.1
C3-C2-N4: 113.0
C2-N4-C5: 116.6
N4-C5-C6: 130.8
N4-C5-N14: 120.7
C6-C5-N14: 108.4
C5-C6-C7: 126.4
C5-C6-C11: 105.9
C7-C6-C11: 127.7
C6-C7-C8: 109.3
C7-C8-N9: 115.6
C7-C8-O10: 121.8
N9-C8-O10: 122.6

### CC(C)Nc1cc[nH]c1

bond: length (Å)
C1-C2: 1.518
C2-C3: 1.526
C2-N4: 1.457
N4-C5: 1.401
C5:C6: 1.424
C6:C7: 1.374
C7:N8: 1.361
N8:C9: 1.380
C9:C5: 1.378
C1-H10: 1.092
C1-H11: 1.089
C1-H12: 1.088
C2-H13: 1.093
C3-H14: 1.092
C3-H15: 1.090
C3-H16: 1.089
N4-H17: 1.010
C6-H18: 1.077
C7-H19: 1.075
N8-H20: 1.001
C9-H21: 1.074

angle: value (degrees)
C1-C2-C3: 111.1
C1-C2-N4: 108.6
C3-C2-N4: 113.3
C2-N4-C5: 117.8
N4-C5-C6: 124.9
N4-C5-C9: 127.7
C6-C5-C9: 107.2
C5-C6-C7: 107.4
C6-C7-N8: 108.1
C7-N8-C9: 109.9
N8-C9-C5: 107.4

### CC(C)Nc1ccc(C=O)cn1

bond: length (Å)
C1-C2: 1.523
C2-C3: 1.518
C2-N4: 1.456
N4-C5: 1.358
C5:C6: 1.413
C6:C7: 1.372
C7:C8: 1.401
C8-C9: 1.465
C9=O10: 1.212
C8:C11: 1.391
C11:N12: 1.331
N12:C5: 1.342
C1-H13: 1.091
C1-H14: 1.090
C1-H15: 1.088
C2-H16: 1.089
C3-H17: 1.089
C3-H18: 1.092
C3-H19: 1.088
N4-H20: 1.005
C6-H21: 1.081
C7-H22: 1.083
C9-H23: 1.107
C11-H24: 1.082

angle: value (degrees)
C1-C2-C3: 111.8
C1-C2-N4: 111.6
C3-C2-N4: 108.3
C2-N4-C5: 123.7
N4-C5-C6: 120.1
N4-C5-N12: 117.2
C6-C5-N12: 122.7
C5-C6-C7: 118.4
C6-C7-C8: 119.6
C7-C8-C9: 120.9
C7-C8-C11: 117.5
C9-C8-C11: 121.5
C8-C9-O10: 125.0
C8-C11-N12: 124.3